Computed geometry of NCC1=C[C@H](C2CC2)C1, C8H13N (gas phase, Å, at the energy minimum):

22
NCC1=C[C@H](C2CC2)C1 C8H13N
N 2.1697 2.8204 0.6491
C 0.8555 2.5642 1.2447
C 0.1639 1.3480 0.7319
C -0.3192 0.2252 1.2867
C -0.8111 -0.3523 -0.0270
C -0.2015 -1.6429 -0.4827
C -0.8502 -2.4059 -1.6019
C -0.9081 -2.9361 -0.1935
C -0.2377 0.9518 -0.6781
H 2.7597 2.0070 0.7716
H 2.0735 2.9517 -0.3499
H 0.2355 3.4438 1.0600
H 0.9769 2.4843 2.3253
H -0.3561 -0.1437 2.3034
H -1.9003 -0.4148 -0.1030
H 0.8810 -1.6691 -0.4458
H -0.2159 -2.9180 -2.3089
H -1.7578 -1.9940 -2.0190
H -0.3132 -3.8041 0.0447
H -1.8550 -2.8771 0.3235
H 0.5850 0.7661 -1.3702
H -0.9745 1.5954 -1.1610

Rotational constants (GHz): 4.646, 0.745, 0.717